**Bond dissociation enthalpies, calculated (isolated molecules, 298.15 K, ±2 kJ/mol)**

**O=C(CF)C[N+](=O)[O-]**

{"bond": "C-F", "radicals_formed": "[CH2]C(=O)C[N+](=O)[O-] + fluorine atom ([F])", "bond_dissociation_enthalpy_kj_per_mol": 429}
{"bond": "C-H", "radicals_formed": "O=C([CH][N+](=O)[O-])CF + hydrogen atom ([H])", "bond_dissociation_enthalpy_kj_per_mol": 406}
{"bond": "C-H", "radicals_formed": "O=C([CH]F)C[N+](=O)[O-] + hydrogen atom ([H])", "bond_dissociation_enthalpy_kj_per_mol": 382}
{"bond": "C-C", "radicals_formed": "O=[C]C[N+](=O)[O-] + [CH2]F", "bond_dissociation_enthalpy_kj_per_mol": 351}
{"bond": "C-C", "radicals_formed": "O=[C]CF + [CH2][N+](=O)[O-]", "bond_dissociation_enthalpy_kj_per_mol": 337}
{"bond": "C-N", "radicals_formed": "[CH2]C(=O)CF + O=[N+][O-]", "bond_dissociation_enthalpy_kj_per_mol": 207}

**CCCC(N)C#N**

{"bond": "C-C", "radicals_formed": "CCC[CH]N + [C]#N", "bond_dissociation_enthalpy_kj_per_mol": 474}
{"bond": "N-H", "radicals_formed": "CCCC([NH])C#N + hydrogen atom ([H])", "bond_dissociation_enthalpy_kj_per_mol": 429}
{"bond": "C-H", "radicals_formed": "[CH2]CCC(N)C#N + hydrogen atom ([H])", "bond_dissociation_enthalpy_kj_per_mol": 426}
{"bond": "C-H", "radicals_formed": "CC[CH]C(N)C#N + hydrogen atom ([H])", "bond_dissociation_enthalpy_kj_per_mol": 422}
{"bond": "C-H", "radicals_formed": "C[CH]CC(N)C#N + hydrogen atom ([H])", "bond_dissociation_enthalpy_kj_per_mol": 414}
{"bond": "C-C", "radicals_formed": "ethyl radical ([CH2]C) + [CH2]C(N)C#N", "bond_dissociation_enthalpy_kj_per_mol": 380}
{"bond": "C-C", "radicals_formed": "methyl radical ([CH3]) + [CH2]CC(N)C#N", "bond_dissociation_enthalpy_kj_per_mol": 375}
{"bond": "C-H", "radicals_formed": "CCC[C](N)C#N + hydrogen atom ([H])", "bond_dissociation_enthalpy_kj_per_mol": 348}
{"bond": "C-N", "radicals_formed": "CCC[CH]C#N + amino radical ([NH2])", "bond_dissociation_enthalpy_kj_per_mol": 327}
{"bond": "C-C", "radicals_formed": "[CH2]CC + N#C[CH]N", "bond_dissociation_enthalpy_kj_per_mol": 312}

**COC(=O)CNC(=O)OCBr**

{"bond": "N-H", "radicals_formed": "COC(=O)C[N]C(=O)OCBr + hydrogen atom ([H])", "bond_dissociation_enthalpy_kj_per_mol": 459}
{"bond": "C-N", "radicals_formed": "COC(=O)C[NH] + O=[C]OCBr", "bond_dissociation_enthalpy_kj_per_mol": 430}
{"bond": "C-O", "radicals_formed": "methoxy radical (C[O]) + O=[C]CNC(=O)OCBr", "bond_dissociation_enthalpy_kj_per_mol": 423}
{"bond": "C-H", "radicals_formed": "[CH2]OC(=O)CNC(=O)OCBr + hydrogen atom ([H])", "bond_dissociation_enthalpy_kj_per_mol": 418}
{"bond": "C-H", "radicals_formed": "COC(=O)CNC(=O)O[CH]Br + hydrogen atom ([H])", "bond_dissociation_enthalpy_kj_per_mol": 414}
{"bond": "C-O", "radicals_formed": "COC(=O)CN[C]=O + [O]CBr", "bond_dissociation_enthalpy_kj_per_mol": 402}
{"bond": "C-N", "radicals_formed": "[CH2]C(=O)OC + [NH]C(=O)OCBr", "bond_dissociation_enthalpy_kj_per_mol": 390}
{"bond": "C-O", "radicals_formed": "methyl radical ([CH3]) + [O]C(=O)CNC(=O)OCBr", "bond_dissociation_enthalpy_kj_per_mol": 374}
{"bond": "C-O", "radicals_formed": "COC(=O)CNC([O])=O + [CH2]Br", "bond_dissociation_enthalpy_kj_per_mol": 364}
{"bond": "C-C", "radicals_formed": "CO[C]=O + [CH2]NC(=O)OCBr", "bond_dissociation_enthalpy_kj_per_mol": 364}
{"bond": "C-H", "radicals_formed": "COC(=O)[CH]NC(=O)OCBr + hydrogen atom ([H])", "bond_dissociation_enthalpy_kj_per_mol": 362}
{"bond": "C-Br", "radicals_formed": "[CH2]OC(=O)NCC(=O)OC + bromine atom ([Br])", "bond_dissociation_enthalpy_kj_per_mol": 284}

**C=CCNC(=O)OCC(C)C**

{"bond": "C-H", "radicals_formed": "[CH]=CCNC(=O)OCC(C)C + hydrogen atom ([H])", "bond_dissociation_enthalpy_kj_per_mol": 467}
{"bond": "C-H", "radicals_formed": "C=[C]CNC(=O)OCC(C)C + hydrogen atom ([H])", "bond_dissociation_enthalpy_kj_per_mol": 455}
{"bond": "N-H", "radicals_formed": "C=CC[N]C(=O)OCC(C)C + hydrogen atom ([H])", "bond_dissociation_enthalpy_kj_per_mol": 452}
{"bond": "C-H", "radicals_formed": "[CH2]C(C)COC(=O)NCC=C + hydrogen atom ([H])", "bond_dissociation_enthalpy_kj_per_mol": 427}
{"bond": "C-N", "radicals_formed": "C=CC[NH] + CC(C)CO[C]=O", "bond_dissociation_enthalpy_kj_per_mol": 425}
{"bond": "C-O", "radicals_formed": "C=CCN[C]=O + CC(C)C[O]", "bond_dissociation_enthalpy_kj_per_mol": 415}
{"bond": "C-H", "radicals_formed": "C=CCNC(=O)O[CH]C(C)C + hydrogen atom ([H])", "bond_dissociation_enthalpy_kj_per_mol": 411}
{"bond": "C-H", "radicals_formed": "C=CCNC(=O)OC[C](C)C + hydrogen atom ([H])", "bond_dissociation_enthalpy_kj_per_mol": 406}
{"bond": "C-C", "radicals_formed": "vinyl radical ([CH]=C) + [CH2]NC(=O)OCC(C)C", "bond_dissociation_enthalpy_kj_per_mol": 393}
{"bond": "C-O", "radicals_formed": "C=CCNC([O])=O + [CH2]C(C)C", "bond_dissociation_enthalpy_kj_per_mol": 377}
{"bond": "C-C", "radicals_formed": "C=CCNC(=O)OC[CH]C + methyl radical ([CH3])", "bond_dissociation_enthalpy_kj_per_mol": 374}
{"bond": "C-C", "radicals_formed": "[CH2]OC(=O)NCC=C + isopropyl radical (C[CH]C)", "bond_dissociation_enthalpy_kj_per_mol": 369}
{"bond": "C-N", "radicals_formed": "allyl radical ([CH2]C=C) + CC(C)COC([NH])=O", "bond_dissociation_enthalpy_kj_per_mol": 339}
{"bond": "C-H", "radicals_formed": "C=C[CH]NC(=O)OCC(C)C + hydrogen atom ([H])", "bond_dissociation_enthalpy_kj_per_mol": 330}

**C=C(CC(C)(CN)c1ncc(N)s1)C(C)=O**

{"bond": "C-H", "radicals_formed": "C=C(CC(C)(CN)c1n[c]c(N)s1)C(C)=O + hydrogen atom ([H])", "bond_dissociation_enthalpy_kj_per_mol": 477}
{"bond": "C-H", "radicals_formed": "[CH]=C(CC(C)(CN)c1ncc(N)s1)C(C)=O + hydrogen atom ([H])", "bond_dissociation_enthalpy_kj_per_mol": 464}
{"bond": "C-N", "radicals_formed": "C=C(CC(C)(CN)c1nc[c]s1)C(C)=O + amino radical ([NH2])", "bond_dissociation_enthalpy_kj_per_mol": 442}
{"bond": "C-C", "radicals_formed": "C=C(C[C](C)CN)C(C)=O + Nc1cn[c]s1", "bond_dissociation_enthalpy_kj_per_mol": 423}
{"bond": "C-H", "radicals_formed": "[CH2]C(CN)(CC(=C)C(C)=O)c1ncc(N)s1 + hydrogen atom ([H])", "bond_dissociation_enthalpy_kj_per_mol": 422}
{"bond": "N-H", "radicals_formed": "C=C(CC(C)(C[NH])c1ncc(N)s1)C(C)=O + hydrogen atom ([H])", "bond_dissociation_enthalpy_kj_per_mol": 419}
{"bond": "C-C", "radicals_formed": "C=[C]C(C)=O + [CH2]C(C)(CN)c1ncc(N)s1", "bond_dissociation_enthalpy_kj_per_mol": 419}
{"bond": "C-H", "radicals_formed": "[CH2]C(=O)C(=C)CC(C)(CN)c1ncc(N)s1 + hydrogen atom ([H])", "bond_dissociation_enthalpy_kj_per_mol": 406}
{"bond": "C-C", "radicals_formed": "C=[C]CC(C)(CN)c1ncc(N)s1 + acetyl radical (C[C]=O)", "bond_dissociation_enthalpy_kj_per_mol": 390}
{"bond": "C-H", "radicals_formed": "C=C(CC(C)([CH]N)c1ncc(N)s1)C(C)=O + hydrogen atom ([H])", "bond_dissociation_enthalpy_kj_per_mol": 382}
{"bond": "C-H", "radicals_formed": "C=C([CH]C(C)(CN)c1ncc(N)s1)C(C)=O + hydrogen atom ([H])", "bond_dissociation_enthalpy_kj_per_mol": 373}
{"bond": "C-N", "radicals_formed": "[CH2]C(C)(CC(=C)C(C)=O)c1ncc(N)s1 + amino radical ([NH2])", "bond_dissociation_enthalpy_kj_per_mol": 361}
{"bond": "C-C", "radicals_formed": "C=C([C]=O)CC(C)(CN)c1ncc(N)s1 + methyl radical ([CH3])", "bond_dissociation_enthalpy_kj_per_mol": 355}
{"bond": "N-H", "radicals_formed": "C=C(CC(C)(CN)c1ncc([NH])s1)C(C)=O + hydrogen atom ([H])", "bond_dissociation_enthalpy_kj_per_mol": 340}
{"bond": "C-C", "radicals_formed": "C=C(C[C](CN)c1ncc(N)s1)C(C)=O + methyl radical ([CH3])", "bond_dissociation_enthalpy_kj_per_mol": 308}
{"bond": "C-C", "radicals_formed": "C=C(C[C](C)c1ncc(N)s1)C(C)=O + [CH2]N", "bond_dissociation_enthalpy_kj_per_mol": 274}
{"bond": "C-C", "radicals_formed": "[CH2]C(=C)C(C)=O + C[C](CN)c1ncc(N)s1", "bond_dissociation_enthalpy_kj_per_mol": 257}

**CNC(=O)OC**

{"bond": "N-H", "radicals_formed": "C[N]C(=O)OC + hydrogen atom ([H])", "bond_dissociation_enthalpy_kj_per_mol": 449}
{"bond": "C-N", "radicals_formed": "C[NH] + CO[C]=O", "bond_dissociation_enthalpy_kj_per_mol": 424}
{"bond": "C-O", "radicals_formed": "CN[C]=O + methoxy radical (C[O])", "bond_dissociation_enthalpy_kj_per_mol": 415}
{"bond": "C-H", "radicals_formed": "[CH2]OC(=O)NC + hydrogen atom ([H])", "bond_dissociation_enthalpy_kj_per_mol": 414}
{"bond": "C-N", "radicals_formed": "methyl radical ([CH3]) + COC([NH])=O", "bond_dissociation_enthalpy_kj_per_mol": 397}
{"bond": "C-H", "radicals_formed": "[CH2]NC(=O)OC + hydrogen atom ([H])", "bond_dissociation_enthalpy_kj_per_mol": 393}
{"bond": "C-O", "radicals_formed": "CNC([O])=O + methyl radical ([CH3])", "bond_dissociation_enthalpy_kj_per_mol": 365}

**N#Cc1cc(F)cc(C2CC2)n1**

{"bond": "C-F", "radicals_formed": "N#Cc1c[c]cc(C2CC2)n1 + fluorine atom ([F])", "bond_dissociation_enthalpy_kj_per_mol": 527}
{"bond": "C-C", "radicals_formed": "[C]#N + Fc1c[c]nc(C2CC2)c1", "bond_dissociation_enthalpy_kj_per_mol": 525}
{"bond": "C-H", "radicals_formed": "N#Cc1[c]c(F)cc(C2CC2)n1 + hydrogen atom ([H])", "bond_dissociation_enthalpy_kj_per_mol": 493}
{"bond": "C-H", "radicals_formed": "N#Cc1cc(F)[c]c(C2CC2)n1 + hydrogen atom ([H])", "bond_dissociation_enthalpy_kj_per_mol": 486}
{"bond": "C-C", "radicals_formed": "N#Cc1cc(F)c[c]n1 + [CH]1CC1", "bond_dissociation_enthalpy_kj_per_mol": 474}
{"bond": "C-H", "radicals_formed": "N#Cc1cc(F)cc(C2[CH]C2)n1 + hydrogen atom ([H])", "bond_dissociation_enthalpy_kj_per_mol": 457}
{"bond": "C-H", "radicals_formed": "N#Cc1cc(F)cc([C]2CC2)n1 + hydrogen atom ([H])", "bond_dissociation_enthalpy_kj_per_mol": 426}